**Bond strengths (calculated, gas phase, 298.15 K, from a machine-learned potential, ±0.02 eV)**

**O=C=C(CC(F)F)c1ccc(C(F)(F)F)cc1**

{"bond": "C-C", "radicals_formed": "O=C=[C]c1ccc(C(F)(F)F)cc1 + [CH2]C(F)F", "bond_dissociation_enthalpy_ev": 3.768}
{"bond": "C-C", "radicals_formed": "[CH2]C(=C=O)c1ccc(C(F)(F)F)cc1 + F[CH]F", "bond_dissociation_enthalpy_ev": 3.667}
{"bond": "C-F", "radicals_formed": "O=C=C(C[CH]F)c1ccc(C(F)(F)F)cc1 + [F] (fluorine atom)", "bond_dissociation_enthalpy_ev": 5.241}
{"bond": "C-C", "radicals_formed": "O=C=[C]CC(F)F + FC(F)(F)c1cc[c]cc1", "bond_dissociation_enthalpy_ev": 4.598}
{"bond": "C-C", "radicals_formed": "O=C=C(CC(F)F)c1cc[c]cc1 + F[C](F)F", "bond_dissociation_enthalpy_ev": 4.821}
{"bond": "C-F", "radicals_formed": "O=C=C(CC(F)F)c1ccc([C](F)F)cc1 + [F] (fluorine atom)", "bond_dissociation_enthalpy_ev": 5.133}
{"bond": "C-H", "radicals_formed": "O=C=C([CH]C(F)F)c1ccc(C(F)(F)F)cc1 + [H] (hydrogen atom)", "bond_dissociation_enthalpy_ev": 3.981}
{"bond": "C-H", "radicals_formed": "O=C=C(C[C](F)F)c1ccc(C(F)(F)F)cc1 + [H] (hydrogen atom)", "bond_dissociation_enthalpy_ev": 4.410}
{"bond": "C-H", "radicals_formed": "O=C=C(CC(F)F)c1[c]cc(C(F)(F)F)cc1 + [H] (hydrogen atom)", "bond_dissociation_enthalpy_ev": 4.878}
{"bond": "C-H", "radicals_formed": "O=C=C(CC(F)F)c1c[c]c(C(F)(F)F)cc1 + [H] (hydrogen atom)", "bond_dissociation_enthalpy_ev": 4.957}

**N#CCCOC=CBr**

{"bond": "C-C", "radicals_formed": "[C]#N + [CH2]COC=CBr", "bond_dissociation_enthalpy_ev": 5.212}
{"bond": "C-C", "radicals_formed": "[CH2]C#N + [CH2]OC=CBr", "bond_dissociation_enthalpy_ev": 3.498}
{"bond": "C-O", "radicals_formed": "[CH2]CC#N + [O]C=CBr", "bond_dissociation_enthalpy_ev": 2.646}
{"bond": "C-O", "radicals_formed": "N#CCC[O] + [CH]=CBr", "bond_dissociation_enthalpy_ev": 4.229}
{"bond": "C-Br", "radicals_formed": "[CH]=COCCC#N + [Br] (bromine atom)", "bond_dissociation_enthalpy_ev": 3.422}
{"bond": "C-H", "radicals_formed": "N#C[CH]COC=CBr + [H] (hydrogen atom)", "bond_dissociation_enthalpy_ev": 4.099}
{"bond": "C-H", "radicals_formed": "N#CC[CH]OC=CBr + [H] (hydrogen atom)", "bond_dissociation_enthalpy_ev": 4.222}
{"bond": "C-H", "radicals_formed": "N#CCCO[C]=CBr + [H] (hydrogen atom)", "bond_dissociation_enthalpy_ev": 4.643}
{"bond": "C-H", "radicals_formed": "N#CCCOC=[C]Br + [H] (hydrogen atom)", "bond_dissociation_enthalpy_ev": 4.758}

**O=CC(C(=O)O)C(=O)O**

{"bond": "C-C", "radicals_formed": "[CH]=O (formyl radical) + O=C(O)[CH]C(=O)O", "bond_dissociation_enthalpy_ev": 3.188}
{"bond": "C-C", "radicals_formed": "O=C[CH]C(=O)O + O=[C]O", "bond_dissociation_enthalpy_ev": 3.461}
{"bond": "C-O", "radicals_formed": "O=[C]C(C=O)C(=O)O + [OH] (hydroxyl radical)", "bond_dissociation_enthalpy_ev": 4.861}
{"bond": "C-H", "radicals_formed": "O=[C]C(C(=O)O)C(=O)O + [H] (hydrogen atom)", "bond_dissociation_enthalpy_ev": 4.052}
{"bond": "C-H", "radicals_formed": "O=C[C](C(=O)O)C(=O)O + [H] (hydrogen atom)", "bond_dissociation_enthalpy_ev": 3.767}
{"bond": "O-H", "radicals_formed": "[O]C(=O)C(C=O)C(=O)O + [H] (hydrogen atom)", "bond_dissociation_enthalpy_ev": 4.955}